# Acidities of NN1CCOC(CO)C1, calculated (gas phase, 298.15 K, machine-learned potential, ±2 kJ/mol)

| ion formed | atom | deprotonation enthalpy (kJ/mol) |
| --- | --- | --- |
| NN1CCOC(C[O-])C1 | O | 1554.0 |
| [NH-]N1CCOC(CO)C1 | N | 1611.6 |